# Isomers (calculated, gas phase, 298.15 K)

## C18H26N2O2S (±0.3 kcal/mol)

isomer                                          enthalpy above the lowest of these (kcal/mol)
CCO[C@@]1([C@@](C)(NC(=O)C2CCCC2)Nc2ccccc2)CS1  0.0
CCO[C@@]1([C@](C)(NC(=O)C2CCCC2)Nc2ccccc2)CS1   0.0

## C10H14O2 (±0.2 kcal/mol)

isomer                       enthalpy above the lowest of these (kcal/mol)
O[C@H]1CC[C@H](c2ccco2)CC1   0.0
O[C@H]1CC[C@@H](c2ccco2)CC1  0.2

## C10H11NO2 (±0.2 kcal/mol)

isomer                   enthalpy above the lowest of these (kcal/mol)
NC(=O)C/C=C/c1cccc(O)c1  0.0
NC(=O)C/C=C\c1cccc(O)c1  0.9

## C11H13NO2 (±0.2 kcal/mol)

isomer                           enthalpy above the lowest of these (kcal/mol)
Cc1ccc(C(=O)/C=C\[C@@H](N)O)cc1  0.0
Cc1ccc(C(=O)/C=C/[C@@H](N)O)cc1  1.4

## C7H10O4 (±0.2 kcal/mol)

isomer                           enthalpy above the lowest of these (kcal/mol)
CC(=O)O[C@@H]1C[C@@H](C)C(=O)O1  0.0
CC(=O)O[C@@H]1C[C@H](C)C(=O)O1   0.9

## C9H10ClNO (±0.5 kcal/mol)

isomer                     enthalpy above the lowest of these (kcal/mol)
Nc1ccc(C[C@@H](Cl)C=O)cc1  0.0
N[C@@H](C=O)Cc1ccc(Cl)cc1  3.0
O=C[C@@H](CCl)Cc1ccncc1    6.0

## C7H9NO (±0.4 kcal/mol)

isomer           enthalpy above the lowest of these (kcal/mol)
Cc1cccnc1CO      0.0
C=Cc1coc(CC)n1   15.0
C=Cc1nc(CC)co1   15.6
Cc1coc(C2CC2)n1  22.1
Cc1nc(C2CC2)co1  24.0
C=Cc1cc(CC)no1   39.1
Cc1cc(C2CC2)no1  46.2
Cc1cc(C2CC2)on1  46.5

## C11H10N2 (±0.2 kcal/mol)

isomer                   enthalpy above the lowest of these (kcal/mol)
N#C/C=C(\c1ccncc1)C1CC1  0.0
N#C/C=C(/c1ccncc1)C1CC1  0.1